Computed bond dissociation enthalpy by substituent (isolated molecules, 298.15 K, ±0.5 kcal/mol)

| substituent | molecule | product | bond dissociation enthalpy (kcal/mol) |
| --- | --- | --- | --- |
| H | CC(C)(C)C1CCNCC1 | CC(C)(C)C1[CH]CNCC1 + [H] | 99.1 |
| vinyl | C=CN1CCC(C(C)(C)C)CC1 | C=CN1C[CH]C(C(C)(C)C)CC1 + [H] | 99.4 |
| chloro | CC(C)(C)C1CCN(Cl)CC1 | CC(C)(C)C1[CH]CN(Cl)CC1 + [H] | 99.7 |
| ethyl | CCN1CCC(C(C)(C)C)CC1 | CCN1C[CH]C(C(C)(C)C)CC1 + [H] | 99.7 |
| carbamoyl | CC(C)(C)C1CCN(C(N)=O)CC1 | CC(C)(C)C1[CH]CN(C(N)=O)CC1 + [H] | 99.7 |
| cyclopropyl | CC(C)(C)C1CCN(C2CC2)CC1 | CC(C)(C)C1[CH]CN(C2CC2)CC1 + [H] | 99.7 |
| nitro | CC(C)(C)C1CCN([N+](=O)[O-])CC1 | CC(C)(C)C1[CH]CN([N+](=O)[O-])CC1 + [H] | 99.8 |
| methoxycarbonyl | COC(=O)N1CCC(C(C)(C)C)CC1 | COC(=O)N1C[CH]C(C(C)(C)C)CC1 + [H] | 99.9 |
| phenyl | CC(C)(C)C1CCN(c2ccccc2)CC1 | CC(C)(C)C1[CH]CN(c2ccccc2)CC1 + [H] | 99.9 |
| formyl | CC(C)(C)C1CCN(C=O)CC1 | CC(C)(C)C1[CH]CN(C=O)CC1 + [H] | 99.9 |
| isopropyl | CC(C)N1CCC(C(C)(C)C)CC1 | CC(C)N1C[CH]C(C(C)(C)C)CC1 + [H] | 100.0 |
| trifluoromethyl | CC(C)(C)C1CCN(C(F)(F)F)CC1 | CC(C)(C)C1[CH]CN(C(F)(F)F)CC1 + [H] | 100.1 |

| substituent | molecule | product | bond dissociation enthalpy (kcal/mol) |
| --- | --- | --- | --- |
| cyclopropyl | O=C(NC(Cl)C1CC1)c1ccccc1 | O=C(NC(Cl)C1CC1)c1[c]cccc1 + [H] | 110.5 |
| ethyl | CCC(Cl)NC(=O)c1ccccc1 | CCC(Cl)NC(=O)c1[c]cccc1 + [H] | 110.5 |
| cyano | N#CC(Cl)NC(=O)c1ccccc1 | N#CC(Cl)NC(=O)c1[c]cccc1 + [H] | 110.7 |
| tert-butyl | CC(C)(C)C(Cl)NC(=O)c1ccccc1 | CC(C)(C)C(Cl)NC(=O)c1[c]cccc1 + [H] | 110.7 |
| isopropyl | CC(C)C(Cl)NC(=O)c1ccccc1 | CC(C)C(Cl)NC(=O)c1[c]cccc1 + [H] | 110.7 |
| trifluoromethyl | O=C(NC(Cl)C(F)(F)F)c1ccccc1 | O=C(NC(Cl)C(F)(F)F)c1[c]cccc1 + [H] | 110.7 |
| dimethylamino | CN(C)C(Cl)NC(=O)c1ccccc1 | CN(C)C(Cl)NC(=O)c1[c]cccc1 + [H] | 110.8 |
| ethynyl | C#CC(Cl)NC(=O)c1ccccc1 | C#CC(Cl)NC(=O)c1[c]cccc1 + [H] | 111.0 |
| bromo | O=C(NC(Cl)Br)c1ccccc1 | O=C(NC(Cl)Br)c1[c]cccc1 + [H] | 111.0 |
| methoxy | COC(Cl)NC(=O)c1ccccc1 | COC(Cl)NC(=O)c1[c]cccc1 + [H] | 111.0 |
| methoxycarbonyl | COC(=O)C(Cl)NC(=O)c1ccccc1 | COC(=O)C(Cl)NC(=O)c1[c]cccc1 + [H] | 111.0 |
| acetamido | CC(=O)NC(Cl)NC(=O)c1ccccc1 | CC(=O)NC(Cl)NC(=O)c1[c]cccc1 + [H] | 111.5 |

| substituent | molecule | product | bond dissociation enthalpy (kcal/mol) |
| --- | --- | --- | --- |
| carboxy | C#Cc1ncccc1C(=O)O | C#Cc1n[c]ccc1C(=O)O + [H] | 107.3 |
| H | 2-ethynylpyridine, C#Cc1ccccn1 | C#Cc1ccc[c]n1 + [H] | 107.3 |
| phenyl | C#Cc1ncccc1-c1ccccc1 | C#Cc1n[c]ccc1-c1ccccc1 + [H] | 107.4 |
| methylthio | C#Cc1ncccc1SC | C#Cc1n[c]ccc1SC + [H] | 107.6 |
| methyl | C#Cc1ncccc1C | C#Cc1n[c]ccc1C + [H] | 107.6 |
| ethynyl | C#Cc1cccnc1C#C | C#Cc1cc[c]nc1C#C + [H] | 107.7 |
| methylsulfonyl | C#Cc1ncccc1S(C)(=O)=O | C#Cc1n[c]ccc1S(C)(=O)=O + [H] | 107.9 |
| bromo | C#Cc1ncccc1Br | C#Cc1n[c]ccc1Br + [H] | 107.9 |
| chloro | C#Cc1ncccc1Cl | C#Cc1n[c]ccc1Cl + [H] | 108.0 |
| fluoro | C#Cc1ncccc1F | C#Cc1n[c]ccc1F + [H] | 108.4 |
| acetamido | C#Cc1ncccc1NC(C)=O | C#Cc1n[c]ccc1NC(C)=O + [H] | 108.4 |
| hydroxy | C#Cc1ncccc1O | C#Cc1n[c]ccc1O + [H] | 108.5 |